**Enthalpies of isomers, calculated (gas phase, 298.15 K, ±1 kJ/mol)**

C7H13NO2S

isomer: ΔH relative to the lowest isomer listed (kJ/mol)
CCOCC(=O)N[C@H]1C[C@@H]1S: 0.6
CCOCC(=O)N[C@H]1C[C@H]1S: 0.0

C10H9F3OS

FC(F)(F)O/C=C\[C@H]1C[C@@H]1c1cccs1: 6.4
FC(F)(F)O/C=C/[C@H]1C[C@@H]1c1cccs1: 3.8
FC(F)(F)O/C=C/[C@H]1C[C@H]1c1cccs1: 3.6
FC(F)(F)O/C=C\[C@H]1C[C@H]1c1cccs1: 0.0

C7H9NO

C#C[C@H](CC1CC1)N=O: 452.2
C#C[C@H](CCC=C)N=O: 426.6
C=C[C@H](CC#CC)N=O: 403.8
C#CCOC(=N)CC=C: 240.5
C#CCCOCCC#N: 212.8
CC#CCOCCC#N: 203.3
COCc1ccncc1: 45.2
NCOc1ccccc1: 0.0